**Computed conformers (gas phase, atoms numbered as in the SMILES, hydrogens last, from a machine-learned potential, ±0.1 kcal/mol)**

**C[C@@H]1CCCC[C@H]2C[C@@H](C)[C@@]2(C(F)(F)F)C1**

| conformer | shape | ΔE (kcal/mol) |
| --- | --- | --- |
| 1 | C9-C11-C12-F13 -47° | 0.00 |
| 2 | C9-C11-C12-F13 -161° | 1.22 |
| 3 | C9-C11-C12-F13 -167° | 2.29 |
| 4 | C9-C11-C12-F13 -41° | 3.00 |
| 5 | C9-C11-C12-F13 73° | 3.80 |

**CC(=O)CNC(=O)[C@@H](N)OC(C)=O**

| conformer | shape | ΔE (kcal/mol) |
| --- | --- | --- |
| 1 | C1-C2-C4-N5 -32°; C2-C4-N5-C6 94°; C4-N5-C6-O7 -4°; N5-C6-C8-N9 22°; C6-C8-N9-H21 -168° | 0.00 |
| 2 | C1-C2-C4-N5 -29°; C2-C4-N5-C6 92°; C4-N5-C6-O7 -4°; N5-C6-C8-N9 36°; C6-C8-N9-H21 -170° | 0.61 |

**C[Si](C)(C)n1ncnc1/N=N/c1ncno1**

| conformer | shape | ΔE (kcal/mol) |
| --- | --- | --- |
| 1 | C1-Si2-N5-N6 -120°; N8-C9-N10-N11 -1°; N10-N11-C12-N13 -1° | 0.00 |
| 2 | C1-Si2-N5-N6 121°; N8-C9-N10-N11 0°; N10-N11-C12-N13 179° | 0.16 |

**CN(c1ncc[nH]1)c1ncc2csnc2c1CCOC(F)(F)F**

| conformer | shape | ΔE (kcal/mol) |
| --- | --- | --- |
| 1 | C1-N2-C3-N4 5°; C1-N2-C8-N9 62°; C15-C16-C17-C18 61°; C16-C17-C18-O19 59°; C17-C18-O19-C20 -172°; hydrogen bond N7-H···O19 2.10 Å | 0.00 |
| 2 | C1-N2-C3-N4 -108°; C1-N2-C8-N9 12°; C15-C16-C17-C18 71°; C16-C17-C18-O19 177°; C17-C18-O19-C20 -175° | 1.43 |
| 3 | C1-N2-C3-N4 6°; C1-N2-C8-N9 90°; C15-C16-C17-C18 105°; C16-C17-C18-O19 -62°; C17-C18-O19-C20 155° | 1.68 |
| 4 | C1-N2-C3-N4 -133°; C1-N2-C8-N9 25°; C15-C16-C17-C18 67°; C16-C17-C18-O19 172°; C17-C18-O19-C20 102° | 2.51 |

**NC[C@@H]1CC[C@@]2(O)NCN[C@@H]12**

| conformer | shape | ΔE (kcal/mol) |
| --- | --- | --- |
| 1 | H12-N1-C2-C3 -81°; N1-C2-C3-C4 64°; C5-C6-O7-H21 -65°; hydrogen bond O7-H···N1 2.26 Å | 0.00 |
| 2 | H12-N1-C2-C3 -65°; N1-C2-C3-C4 -62°; C5-C6-O7-H21 84° | 0.14 |
| 3 | H12-N1-C2-C3 53°; N1-C2-C3-C4 -176°; C5-C6-O7-H21 85° | 0.46 |
| 4 | H12-N1-C2-C3 68°; N1-C2-C3-C4 -64°; C5-C6-O7-H21 56° | 0.58 |
| 5 | H12-N1-C2-C3 58°; N1-C2-C3-C4 -63°; C5-C6-O7-H21 56° | 0.67 |

**NC[C@@H]1CC[C@@]2(O)NCN[C@H]12**

| conformer | shape | ΔE (kcal/mol) |
| --- | --- | --- |
| 1 | H12-N1-C2-C3 151°; N1-C2-C3-C4 51°; C5-C6-O7-H21 -79°; hydrogen bond O7-H···N1 1.82 Å | 0.00 |
| 2 | H12-N1-C2-C3 -63°; N1-C2-C3-C4 -179°; C5-C6-O7-H21 -156° | 0.96 |
| 3 | H12-N1-C2-C3 65°; N1-C2-C3-C4 -71°; C5-C6-O7-H21 -154°; hydrogen bond O7-H···N10 2.21 Å | 1.40 |
| 4 | H12-N1-C2-C3 -65°; N1-C2-C3-C4 -62°; C5-C6-O7-H21 -14° | 2.40 |
| 5 | H12-N1-C2-C3 -58°; N1-C2-C3-C4 -170°; C5-C6-O7-H21 48° | 2.49 |